# Conformers (computed, gas phase, atoms numbered as in the SMILES, hydrogens last, ±0.4 kJ/mol)

## C=CC[C@@H](O)/C=C/NC(C)=O

conformer: shape, ΔE (kJ/mol)
1: C1-C2-C3-C4 120°; C2-C3-C4-O5 173°; C3-C4-O5-H18 172°; C3-C4-C6-C7 125°; C6-C7-N8-C9 -179°, 0.00
2: C1-C2-C3-C4 -107°; C2-C3-C4-O5 61°; C3-C4-O5-H18 -48°; C3-C4-C6-C7 6°; C6-C7-N8-C9 180°, 2.40
3: C1-C2-C3-C4 103°; C2-C3-C4-O5 -58°; C3-C4-O5-H18 50°; C3-C4-C6-C7 13°; C6-C7-N8-C9 177°, 3.60
4: C1-C2-C3-C4 105°; C2-C3-C4-O5 -62°; C3-C4-O5-H18 45°; C3-C4-C6-C7 -130°; C6-C7-N8-C9 -6°, 4.11
5: C1-C2-C3-C4 117°; C2-C3-C4-O5 170°; C3-C4-O5-H18 169°; C3-C4-C6-C7 122°; C6-C7-N8-C9 178°, 6.56

## C=CC[C@@H](O)/C=C\NC(C)=O

1: C1-C2-C3-C4 105°; C2-C3-C4-O5 -62°; C3-C4-O5-H18 48°; C3-C4-C6-C7 -155°; C6-C7-N8-C9 -178°; hydrogen bond N8-H···O5 2.04 Å, 0.00
2: C1-C2-C3-C4 118°; C2-C3-C4-O5 62°; C3-C4-O5-H18 -173°; C3-C4-C6-C7 -84°; C6-C7-N8-C9 177°; hydrogen bond N8-H···O5 2.09 Å, 4.74
3: C1-C2-C3-C4 119°; C2-C3-C4-O5 170°; C3-C4-O5-H18 67°; C3-C4-C6-C7 -167°; C6-C7-N8-C9 -176°; hydrogen bond N8-H···O5 2.11 Å, 5.10
4: C1-C2-C3-C4 115°; C2-C3-C4-O5 172°; C3-C4-O5-H18 -178°; C3-C4-C6-C7 -81°; C6-C7-N8-C9 178°; hydrogen bond N8-H···O5 2.10 Å, 5.79
5: C1-C2-C3-C4 -113°; C2-C3-C4-O5 170°; C3-C4-O5-H18 70°; C3-C4-C6-C7 -172°; C6-C7-N8-C9 -176°; hydrogen bond N8-H···O5 2.13 Å, 7.33